# Computed conformers (gas phase, atoms numbered as in the SMILES, hydrogens last, ±0.1 kcal/mol)

## FC(F)N1CS[C@H]2O[C@@H](CCCc3cccnc3)S[C@@H]2C1

conformer	shape	ΔE (kcal/mol)
1	F1-C2-N4-C5 154°; O8-C9-C10-C11 -63°; C9-C10-C11-C12 177°; C10-C11-C12-C13 63°; C11-C12-C13-C14 -97°; C2 on N4 axial; O8 on C7 equatorial; S19 on C20 equatorial	0.00
2	F1-C2-N4-C5 154°; O8-C9-C10-C11 -63°; C9-C10-C11-C12 178°; C10-C11-C12-C13 64°; C11-C12-C13-C14 75°; C2 on N4 axial; O8 on C7 equatorial; S19 on C20 equatorial	0.01
3	F1-C2-N4-C5 53°; O8-C9-C10-C11 -65°; C9-C10-C11-C12 74°; C10-C11-C12-C13 58°; C11-C12-C13-C14 -104°; C2 on N4 axial; O8 on C7 equatorial; S19 on C20 equatorial	0.09
4	F1-C2-N4-C5 -66°; O8-C9-C10-C11 -63°; C9-C10-C11-C12 178°; C10-C11-C12-C13 -63°; C11-C12-C13-C14 -67°; C2 on N4 axial; O8 on C7 equatorial; S19 on C20 equatorial	0.56
5	F1-C2-N4-C5 59°; O8-C9-C10-C11 58°; C9-C10-C11-C12 -180°; C10-C11-C12-C13 -62°; C11-C12-C13-C14 -70°; C2 on N4 axial; O8 on C7 equatorial; S19 on C20 equatorial	0.88

## C[C@]12CCCC[C@H]1N[C@](O)(C#N)C2

conformer	shape	ΔE (kcal/mol)
1	N8-C9-O10-H27 -43°; C1 on C2 equatorial; C13 on C2 axial; N8 on C7 equatorial	0.00
2	N8-C9-O10-H27 -166°; C1 on C2 equatorial; C13 on C2 axial; N8 on C7 equatorial	1.57
3	N8-C9-O10-H27 -158°; C1 on C2 axial; C13 on C2 equatorial; N8 on C7 axial	2.23
4	N8-C9-O10-H27 44°	2.62
5	N8-C9-O10-H27 177°; C1 on C2 equatorial; C13 on C2 axial; N8 on C7 equatorial	3.44

## C[C@]12CCCC[C@H]1N[C@@](O)(C#N)C2

conformer	shape	ΔE (kcal/mol)
1	N8-C9-O10-H27 32°; C1 on C2 equatorial; C13 on C2 axial; N8 on C7 equatorial	0.00
2	N8-C9-O10-H27 173°; C1 on C2 equatorial; C13 on C2 axial; N8 on C7 equatorial	2.02
3	N8-C9-O10-H27 178°	2.97
4	N8-C9-O10-H27 37°	3.12

## C[C@]12CCCC[C@@H]1N[C@](O)(C#N)C2

conformer	shape	ΔE (kcal/mol)
1	N8-C9-O10-H27 -45°; C1 on C2 axial; C13 on C2 equatorial; N8 on C7 equatorial	0.00
2	N8-C9-O10-H27 -79°; C1 on C2 axial; C13 on C2 equatorial; N8 on C7 equatorial	0.99
3	N8-C9-O10-H27 75°; C1 on C2 axial; C13 on C2 equatorial; N8 on C7 equatorial	2.53
4	N8-C9-O10-H27 171°; C1 on C2 axial; C13 on C2 equatorial; N8 on C7 equatorial	3.74
5	N8-C9-O10-H27 -45°	5.22